# Calculated conformers of C=C/C=C\C=C\C(=O)O (gas phase, atoms numbered as in the SMILES, hydrogens last, ±0.004 eV)

conformer: shape, relative energy (eV)
1: C1-C2-C3-C4 180°; C3-C4-C5-C6 -180°; C5-C6-C7-O8 0°; C6-C7-O9-H17 -180°, 0.000
2: C1-C2-C3-C4 180°; C3-C4-C5-C6 -180°; C5-C6-C7-O8 -180°; C6-C7-O9-H17 180°, 0.018
3: C1-C2-C3-C4 -41°; C3-C4-C5-C6 173°; C5-C6-C7-O8 1°; C6-C7-O9-H17 -180°, 0.136
4: C1-C2-C3-C4 -42°; C3-C4-C5-C6 174°; C5-C6-C7-O8 -179°; C6-C7-O9-H17 -180°, 0.150
5: C1-C2-C3-C4 174°; C3-C4-C5-C6 -38°; C5-C6-C7-O8 -1°; C6-C7-O9-H17 -180°, 0.152